# Isomers of C15H22O3S, calculated (isolated molecules, 298.15 K, ±0.3 kcal/mol)

| isomer | ΔH relative to the lowest isomer listed (kcal/mol) |
| --- | --- |
| CCc1ccoc1S(=O)(=O)[C@H]1CC[C@@H]2CCC[C@@H]2C1 | 0.6 |
| CCc1ccoc1S(=O)(=O)[C@H]1CC[C@H]2CCC[C@H]2C1 | 0.5 |
| CCc1ccoc1S(=O)(=O)[C@H]1CC[C@H]2CCC[C@@H]2C1 | 1.4 |
| CCc1ccoc1S(=O)(=O)[C@H]1CC[C@@H]2CCC[C@H]2C1 | 0.0 |